**Electron affinities of radicals (computed, gas phase, 298.15 K, ±0.5 kcal/mol)**

radical	anion	electron affinity (kcal/mol)
[CH2]C(=O)OCC(O)[Si](C)(C)C	[CH2-]C(=O)OCC(O)[Si](C)(C)C	51.9
CC(=O)OCC([O])[Si](C)(C)C	CC(=O)OCC([O-])[Si](C)(C)C	44.7
CC(C)CC([O])[Si](C)(C)C	CC(C)CC([O-])[Si](C)(C)C	39.0
CN(C)CC([O])[Si](C)(C)C	CN(C)CC([O-])[Si](C)(C)C	40.3
C[Si](C)(C)C(O)CB([O])O	C[Si](C)(C)C(O)CB([O-])O	86.5
C[Si](C)(C)C([O])CBr	C[Si](C)(C)C([O-])CBr	49.7
C[Si](C)(C)C([O])CC#N	C[Si](C)(C)C([O-])CC#N	51.1
C[Si](C)(C)C(O)[CH]C#N	C[Si](C)(C)C(O)[CH-]C#N	44.7